Bond strengths of CC#CCC(N)C(F)(F)F, calculated (isolated molecules, 298.15 K, ±0.02 eV)

bond  radicals formed              bond dissociation enthalpy (eV)
C-C   [CH3] + [C]#CCC(N)C(F)(F)F   5.461
C-C   [C]#CC + [CH2]C(N)C(F)(F)F   5.392
C-C   [CH2]C#CC + N[CH]C(F)(F)F    3.099
C-N   CC#CC[CH]C(F)(F)F + [NH2]    3.862
C-C   CC#CC[CH]N + F[C](F)F        4.050
C-F   CC#CCC(N)[C](F)F + [F]       5.508
C-H   [CH2]C#CCC(N)C(F)(F)F + [H]  3.957
C-H   CC#C[CH]C(N)C(F)(F)F + [H]   3.889
C-H   CC#CC[C](N)C(F)(F)F + [H]    3.961
N-H   CC#CCC([NH])C(F)(F)F + [H]   4.433